Calculated bond dissociation enthalpies of N#CN1CCC(CN)CC1=O (isolated molecules, 298.15 K, ±0.5 kcal/mol)

| bond | radicals formed | bond dissociation enthalpy (kcal/mol) |
| --- | --- | --- |
| C-N | [C]#N + NCC1CC[N]C(=O)C1 | 115.6 |
| C-H | N#CN1C[CH]C(CN)CC1=O + [H] (hydrogen atom) | 100.3 |
| N-H | N#CN1CCC(C[NH])CC1=O + [H] (hydrogen atom) | 99.8 |
| C-H | N#CN1CC[C](CN)CC1=O + [H] (hydrogen atom) | 98.0 |
| C-H | N#CN1[CH]CC(CN)CC1=O + [H] (hydrogen atom) | 94.7 |
| C-H | N#CN1CCC(CN)[CH]C1=O + [H] (hydrogen atom) | 93.4 |
| C-H | N#CN1CCC([CH]N)CC1=O + [H] (hydrogen atom) | 92.7 |
| C-N | [CH2]C1CCN(C#N)C(=O)C1 + [NH2] (amino radical) | 86.7 |
| C-C | N#CN1CC[CH]CC1=O + [CH2]N | 82.1 |